Bond lengths and angles (calculated, isolated molecules, atoms numbered as in the SMILES, hydrogens last):

O=C(/C=C(/O)c1ccc(C(F)(F)F)cc1)CBr:

bond	length (Å)
O1=C2	1.217
C2-C3	1.464
C3=C4	1.347
C4-O5	1.357
C4-C6	1.478
C6:C7	1.397
C7:C8	1.387
C8:C9	1.390
C9-C10	1.501
C10-F11	1.338
C10-F12	1.334
C10-F13	1.341
C9:C14	1.390
C14:C15	1.387
C2-C16	1.517
C16-Br17	1.943
C15:C6	1.393
C3-H18	1.081
O5-H19	0.962
C7-H20	1.082
C8-H21	1.080
C14-H22	1.079
C15-H23	1.080
C16-H24	1.083
C16-H25	1.087

angle	value (degrees)
O1-C2-C3	125.6
O1-C2-C16	118.9
C3-C2-C16	115.5
C2-C3-C4	125.3
C3-C4-O5	117.4
C3-C4-C6	127.5
O5-C4-C6	115.1
C4-C6-C7	119.1
C4-C6-C15	121.1
C7-C6-C15	119.7
C6-C7-C8	120.2
C7-C8-C9	119.5
C8-C9-C10	118.7
C8-C9-C14	120.6

C=CCC(=O)NC[N+](=O)[O-]:

bond	length (Å)
C1=C2	1.333
C2-C3	1.498
C3-C4	1.517
C4=O5	1.211
C4-N6	1.379
N6-C7	1.406
C7-N8	1.529
N8=O9	1.218
N8-O10	1.216
C1-H11	1.083
C1-H12	1.080
C2-H13	1.084
C3-H14	1.092
C3-H15	1.088
N6-H16	1.006
C7-H17	1.085
C7-H18	1.084

angle	value (degrees)
C1-C2-C3	124.0
C2-C3-C4	113.3
C3-C4-O5	123.5
C3-C4-N6	114.6
O5-C4-N6	121.8
C4-N6-C7	119.1
N6-C7-N8	112.7
C7-N8-O9	115.0
C7-N8-O10	118.6
O9-N8-O10	126.3

CCC/C=C/CO:

bond	length (Å)
C1-C2	1.521
C2-C3	1.528
C3-C4	1.495
C4=C5	1.334
C5-C6	1.493
C6-O7	1.424
C1-H8	1.089
C1-H9	1.090
C1-H10	1.090
C2-H11	1.092
C2-H12	1.092
C3-H13	1.094
C3-H14	1.092
C4-H15	1.088
C5-H16	1.085
C6-H17	1.094
C6-H18	1.089
O7-H19	0.959

angle	value (degrees)
C1-C2-C3	112.2
C2-C3-C4	112.5
C3-C4-C5	125.0
C4-C5-C6	123.5
C5-C6-O7	111.9

CCC/C=C\CO:

bond	length (Å)
C1-C2	1.522
C2-C3	1.532
C3-C4	1.498
C4=C5	1.337
C5-C6	1.495
C6-O7	1.426
C1-H8	1.089
C1-H9	1.090
C1-H10	1.091
C2-H11	1.092
C2-H12	1.091
C3-H13	1.090
C3-H14	1.092
C4-H15	1.086
C5-H16	1.084
C6-H17	1.091
C6-H18	1.089
O7-H19	0.960

angle	value (degrees)
C1-C2-C3	112.6
C2-C3-C4	112.0
C3-C4-C5	127.8
C4-C5-C6	126.4
C5-C6-O7	111.2

N#Cc1cn(B(O)O)cn1:

bond	length (Å)
N1#C2	1.158
C2-C3	1.425
C3:C4	1.365
C4:N5	1.378
N5-B6	1.454
B6-O7	1.356
B6-O8	1.357
N5:C9	1.377
C9:N10	1.302
N10:C3	1.386
C4-H11	1.074
O7-H12	0.956
O8-H13	0.956
C9-H14	1.076

angle	value (degrees)
N1-C2-C3	178.6
C2-C3-C4	126.8
C2-C3-N10	122.3
C4-C3-N10	110.9
C3-C4-N5	105.8
C4-N5-B6	127.2
C4-N5-C9	105.8
B6-N5-C9	127.0
N5-B6-O7	116.1
N5-B6-O8	116.0
O7-B6-O8	127.9
N5-C9-N10	113.1
C9-N10-C3	104.4